Tautomers, computed (isolated molecules, 298.15 K, from a machine-learned potential, ±1.4 kJ/mol)

tautomer A: tautomer B, ΔH (A to B) (kJ/mol), ΔG (A to B) (kJ/mol), B at equilibrium (%)
- NNc1ccco1: NN=C1CC=CO1, -3, -3, 76
- NNc1ccn[nH]1: NN=C1CC=NN1, 38, 38, <1
- NNc1ccn[nH]1: NNc1cc[nH]n1, -11, -11, 99
- NNc1ccn[nH]1: NNC1=NN=CC1, 49, 49, <1
- NNc1ccn[nH]1: NN=c1cc[nH][nH]1, 57, 59, <1
- NNc1ccncn1: NN=c1ccnc[nH]1, 33, 33, <1
- NNc1ccncn1: NN=c1cc[nH]cn1, 41, 42, <1
- NNc1ccno1: NN=C1CC=NO1, 20, 19, <1
- NNc1ccno1: NN=c1cc[nH]o1, 56, 57, <1
- NNc1ccsn1: NN=c1ccs[nH]1, 60, 60, <1
- NNc1cnc[nH]1: NNc1c[nH]cn1, -12, -11, 99
- NNc1cncc(O)c1: N=NC1=CNCC(O)=C1, 88, 87, <1
- NNc1cncc(O)c1: N=NC1=CNC=C(O)C1, 82, 77, <1
- NNc1cncc(O)c1: NN=C1C=NC=C(O)C1, 59, 59, <1
- NNc1cncc(O)c1: N=NC1=CNCC(=O)C1, 59, 56, <1
- NNc1cnccn1: NN=c1cncc[nH]1, 38, 36, <1
- NNc1cnccn1: N=NC1=CNC=CN1, 108, 110, <1